Geometry (computed, gas phase, Å, at the energy minimum)

24
C9H13FO
C -0.0928 -1.0249 -2.2663
H -1.8436 -0.7074 -3.3955
C 1.5010 -0.0543 -0.6118
H -0.1799 -1.2871 -0.1588
H 3.4452 0.6437 -0.1896
H -2.4495 0.4886 1.1504
H 1.5842 2.0409 -0.1574
C -2.2503 0.2468 2.1913
H -2.0655 -0.8200 -1.5627
C 2.8154 -0.2005 -0.4377
H 0.4459 1.6136 -1.4523
F -2.4934 -1.1194 2.3638
H -2.9591 0.7707 2.8308
C -0.8445 0.5595 2.5545
C 0.0543 1.0116 1.6792
H 3.2937 -1.1644 -0.5437
H -0.5296 0.4145 3.5773
H 1.1634 -2.1264 -0.9311
C 0.5820 -1.2033 -0.9368
H 1.0816 1.2142 1.9620
C 0.8578 1.2978 -0.4959
O -0.2654 1.2772 0.3873
H 0.5520 -1.0315 -3.1388
C -1.4028 -0.8401 -2.4182

Structure: C=CCC(=C)CO/C=C\CF

28
C13H14O
H 2.5797 0.4043 1.4719
H -5.3834 -1.5138 -1.2951
C 0.1967 2.5799 0.2467
C 0.0961 1.1800 2.3176
H 2.0931 -0.7568 -0.4126
H -0.9932 1.1997 2.3149
C 1.4340 -2.8747 -1.8815
H 2.6518 1.3942 0.0080
H 0.9389 -3.6797 -2.4535
C 0.6668 1.2748 0.8984
C 2.1899 1.3016 0.9909
C -1.7297 -1.1374 -0.8548
C -4.3353 -1.4044 -1.1662
H 0.5572 3.4336 0.8221
H 0.5807 2.6647 -0.7700
O 2.6396 -2.8305 -1.7921
C 0.5142 -1.8970 -1.2619
C 1.0206 -0.8307 -0.5132
H -1.2384 -2.8823 -2.0188
H 2.4967 2.1606 1.5873
H -1.9096 0.6180 0.3332
H 0.4468 2.0211 2.9168
C -1.2116 -0.0796 -0.1089
C -0.8513 -2.0561 -1.4374
H -0.8904 2.6389 0.2048
C 0.1665 0.0942 0.0746
H 0.4168 0.2572 2.8014
C -3.1435 -1.2795 -1.0225

Structure: C#Cc1cc(C=O)cc(C(C)(C)C)c1

22
C7H14O
H 0.4440 2.1956 -0.9441
C 0.9909 -2.7852 -1.3020
C 0.1327 -1.5852 -1.0703
H 0.4857 -1.4478 0.9794
O 0.2432 -3.8878 -1.8054
H 1.7433 -2.5832 -2.0630
H 1.5099 -3.0544 -0.3774
C -0.8951 0.1724 0.4011
H -0.4988 -4.0243 -1.2129
C 0.9298 1.8618 -0.0246
H -0.5289 3.3272 1.7836
H -1.6743 -0.0995 1.1191
C -1.0670 2.4825 1.3538
H 1.4842 2.7055 0.3860
H -1.6032 2.8421 0.4734
H -1.4003 0.4810 -0.5184
H -0.3846 -1.1842 -1.9363
H 1.6411 1.0808 -0.2889
H 0.4057 1.0212 1.8708
H -1.8051 2.1441 2.0810
C -0.0420 -1.0244 0.1275
C -0.1114 1.3617 0.9677

Structure: CC(C)C/C=C/CO

35
C11H17N3O2S2
H 1.8424 -4.4061 1.5496
H -1.7769 1.4753 0.9786
C 1.1168 -2.5923 -1.1361
H -2.2054 0.2210 -1.1121
C 1.7924 -3.7444 0.7008
C 0.1646 2.0177 0.3476
H -0.2199 -4.0226 -0.1013
H -1.0563 0.8949 3.2228
C -1.1625 -0.1125 -1.0777
H 0.2551 -0.7292 0.4439
C -0.2863 0.9054 -1.8141
O -1.7151 -1.3509 -3.2989
C -0.2721 2.2513 -1.0824
H -1.4333 -1.0127 0.8687
H 1.1684 1.5560 0.3300
H 0.7924 -1.6409 -2.8996
N 0.1041 3.1717 1.2315
C -0.7537 -0.3116 0.3857
H 0.3986 2.9401 -1.5983
C -0.7697 1.0508 1.0531
H -1.2674 2.7013 -1.0801
O -1.9099 -2.6118 -1.1605
C 0.1411 2.6432 2.6141
H -0.5425 3.2149 3.2401
C -0.2921 1.1632 2.4964
H 0.7377 0.5219 -1.8608
C 0.7437 -3.5459 -0.1504
S 3.1110 -2.7858 0.2169
N 0.2991 -2.1734 -2.1960
H 0.8598 3.8203 1.0640
H -0.6456 1.0233 -2.8353
H 0.5625 0.5018 2.6497
H 1.1371 2.7152 3.0572
N 2.3358 -2.1005 -1.0639
S -1.2540 -1.6487 -1.9833

Structure: O=S(=O)(Nc1ccsn1)[C@@H]1CC[C@H]2NCC[C@@H]2C1

35
C11H17N3O2S2
C -1.3005 -0.1704 -1.6793
H 1.3200 2.2011 1.4508
H 2.2561 -2.5275 -0.3738
S 1.5266 -2.1385 3.5805
H -0.0695 4.1198 1.2095
C 0.0614 -2.9463 3.2821
H -2.1658 -0.8296 -1.6258
C -0.0485 -3.2206 1.9484
H -2.4773 1.6362 -1.8746
C 1.0979 -2.7201 1.2735
H -0.2530 2.3952 -2.3786
C 1.0596 0.1786 -0.8540
C -0.4826 2.1962 -1.3300
H -0.8598 -3.7388 1.4666
N -0.8051 3.4534 -0.6506
H -2.0506 1.2255 -0.2279
H -1.4495 3.0447 1.3145
S 0.1800 -2.3829 -1.1964
N 1.3361 -2.8504 -0.1039
C -0.1896 -0.6924 -0.7709
C -1.6721 1.2455 -1.2536
O 0.8337 -2.4254 -2.4630
O -0.9862 -3.1615 -0.9351
H -0.1813 4.1710 -0.9953
H 1.4745 0.0757 -1.8592
H 1.6040 2.2411 -0.8874
H 1.8161 -0.1677 -0.1462
C 0.4164 1.9943 0.8801
H -0.5596 -0.7543 0.2568
C -0.5168 3.2251 0.7814
C 0.7401 1.6463 -0.5795
H -0.9445 -0.1762 -2.7127
H -0.0911 1.1656 1.3756
H -0.6276 -3.1991 4.0710
N 2.0082 -2.1137 2.0072

Structure: O=S(=O)(Nc1ccsn1)[C@@H]1CC[C@H]2NCC[C@H]2C1

13
C4H4F4S
H 0.8394 -0.2193 -1.2665
H -0.2920 1.1261 -1.5427
F 0.5046 -1.4295 1.3365
H 1.4245 0.7868 0.9637
S -2.4995 0.1657 -0.0306
C -0.9611 -0.3081 -0.1158
F 1.8562 2.0168 -0.5372
C 0.9216 1.3346 0.1715
C -0.5516 -1.6261 0.5009
F 0.1017 2.2504 0.7430
F -0.1230 -2.4582 -0.4813
H -1.3567 -2.1046 1.0508
C 0.1357 0.4653 -0.7923

Structure: FC(F)CC(=S)C(F)F